**Reaction thermochemistry (calculated, isolated molecules, 298.15 K, ±4 kJ/mol)**

reaction,heat of reaction (kJ/mol)
CN(C)C(C#N)NC(=O)c1ccccc1 + C (methane) → CN(C)C(C#N)NC=O + Cc1ccccc1 (toluene),39
CN(C)C(C#N)NC(=O)c1ccccc1 + ClCl (chlorine) → CN(C)C(Cl)(C#N)NC(=O)c1ccccc1 + Cl (hydrogen chloride),-106
CN(C)C(C=O)NC(=O)c1ccccc1 + C (methane) → CN(C)C(C=O)NC=O + Cc1ccccc1 (toluene),38
CN(C)C(C=O)NC(=O)c1ccccc1 + [H][H] (hydrogen) → CN(C)C(CO)NC(=O)c1ccccc1,-76
CN(C)C(CN)NC(=O)c1ccccc1 + ClCl (chlorine) → CN(C)C(NC(=O)c1ccccc1)C(N)Cl + Cl (hydrogen chloride),-131
CN(C)C(CN)NC(=O)c1ccccc1 + ClCl (chlorine) → CN(C)C(CN)NC(=O)c1ccccc1Cl + Cl (hydrogen chloride),-110